**Geometry, computed (gas phase, Å, at the energy minimum)**

N=C(CCCl)OC[C@H]1CO1, C6H10ClNO2:

20
N=C(CCCl)OC[C@H]1CO1 C6H10ClNO2
C 0.9089 3.1743 0.8165
H 0.9830 3.8282 -0.0439
H 1.1312 1.0641 1.3890
C 0.7874 1.7330 0.6109
H 0.3828 1.9193 -1.4665
Cl -3.1732 -3.1301 -0.0155
C -1.9320 -1.8699 0.2184
H -0.2964 -3.1514 -0.3364
H 1.6740 -2.2019 0.3278
O -0.1111 0.0613 -0.8905
C 0.3469 -1.1221 -0.4410
C 0.7787 1.1787 -0.7768
H 1.7818 0.8742 -1.0709
H 1.3480 3.5430 1.7338
C -0.7041 -2.1832 -0.6194
H -2.3748 -0.9227 -0.0684
N 1.5082 -1.2392 0.0582
H -0.9909 -2.2235 -1.6698
H -1.6963 -1.8532 1.2787
O -0.3520 2.5211 0.9657

Rotational constants (GHz): 2.219, 0.463, 0.410

C[Si](C)(C)c1ncc(Cl)cc1NC(=O)N1CN[C@H]2CCC[C@@H]21, C15H23ClN4OSi:

45
C[Si](C)(C)c1ncc(Cl)cc1NC(=O)N1CN[C@H]2CCC[C@@H]21 C15H23ClN4OSi
C -4.6377 0.1551 0.8284
H 5.0998 1.1800 0.9509
H 2.5394 1.6337 3.1880
H 1.6522 0.1434 1.3463
H -3.2720 1.6256 1.6016
H 1.4362 3.9167 1.7715
H 0.9613 -2.9504 -0.9353
N -1.0167 0.6936 0.4234
Cl -6.0177 0.8251 1.6231
C -3.3996 0.7503 0.9888
H 0.3001 -1.1818 -3.3174
H 3.6874 -0.9099 -0.3832
H -0.3170 0.2540 -0.1478
H 4.0773 -0.0127 1.7527
H 2.1698 1.5425 -1.3095
N -3.7496 -1.5145 -0.5981
C 1.7673 1.0609 0.7483
Si -1.2144 -1.8960 -1.4771
N 2.6448 2.3720 2.4997
C 2.1872 0.6676 -0.6593
H 1.5899 -0.1128 -1.1255
H -1.3453 -0.5939 -3.5524
C -0.5621 -0.7472 -2.8078
C 4.0985 0.7591 0.9817
H 0.6169 -1.7046 0.2630
H 3.1717 2.6207 0.5361
C 3.0147 1.7824 1.2253
C -2.0071 -3.3736 -2.2717
H -0.2282 -3.2404 0.3330
H 0.6646 2.9440 3.0360
H -2.8212 -3.0702 -2.9283
C -0.5977 1.7576 1.2016
C -4.7863 -0.9714 0.0342
H -0.2733 0.2388 -2.4421
H -5.7533 -1.4385 -0.0919
C -2.5231 -0.9732 -0.4717
H -1.2709 -3.9257 -2.8593
N 0.7454 2.0270 1.1086
O -1.3443 2.4217 1.8995
C 0.1655 -2.4856 -0.3495
H 4.3095 0.5082 -1.1975
C 3.6496 0.1777 -0.3986
H -2.4229 -4.0424 -1.5192
C 1.3259 2.9128 2.1758
C -2.3147 0.1742 0.3256

Rotational constants (GHz): 0.336, 0.159, 0.113

O=[N+]([O-])[C@H]1CSC[C@H]2CCS[C@H](NS(=O)(=O)c3cc[nH]c3)[C@H]21, C12H17N3O4S3:

39
O=[N+]([O-])[C@H]1CSC[C@H]2CCS[C@H](NS(=O)(=O)c3cc[nH]c3)[C@H]21 C12H17N3O4S3
C -1.9711 2.2926 -0.9064
S -0.0995 -3.7602 0.8204
H 0.2762 -2.3702 -1.0992
S -2.1247 1.3499 0.5315
C -0.7851 -2.3788 1.7669
H 1.4386 -0.8642 -2.3481
C 0.9205 -2.8480 -0.3616
C 1.1176 -0.7906 1.1284
C 2.8218 -1.2109 -0.7091
O -1.2253 -0.6688 3.7813
C -1.5280 3.6406 -1.0093
H -1.2939 4.3052 -0.1970
H 2.4818 -2.4235 1.0086
N -0.1224 -0.5101 3.2971
O 0.6766 0.3541 3.6316
S 1.2462 1.0603 -0.9297
H 3.5680 -0.6268 -0.1673
C -1.4797 3.9292 -2.3463
H -0.1472 1.6924 1.5488
C 0.2256 0.0825 0.2362
C 1.8709 -1.8530 0.3036
H -1.9515 2.7500 -4.0366
O -2.7367 0.1147 0.1522
H 1.4972 -3.6119 -0.8844
H 3.3518 -2.0026 -1.2455
H -0.4565 -0.5365 -0.3451
H -2.5123 0.8381 -2.4990
H -1.2111 4.8338 -2.8606
C -2.1760 1.8059 -2.1755
H 1.8552 -0.1393 1.5995
N -0.6057 0.9613 1.0212
H 2.8616 0.1649 -2.3728
C 2.1313 -0.3069 -1.7167
H -1.5182 -1.8177 1.1892
H 1.0650 -2.1090 2.8024
N -1.8739 2.8105 -3.0389
C 0.3496 -1.4993 2.2469
O -2.6381 2.1731 1.5719
H -1.2986 -2.8308 2.6113

Rotational constants (GHz): 0.341, 0.195, 0.159

O=[N+]([O-])[C@H]1CSC[C@H]2CCS[C@@H](NS(=O)(=O)c3cc[nH]c3)[C@@H]21, C12H17N3O4S3:

39
O=[N+]([O-])[C@H]1CSC[C@H]2CCS[C@@H](NS(=O)(=O)c3cc[nH]c3)[C@@H]21 C12H17N3O4S3
C 3.2062 -2.5288 2.0598
H -3.3167 0.6012 1.7583
H -3.1125 2.3389 1.5594
S -0.4498 3.0655 -3.1110
C 1.1364 -3.3240 2.3890
C 2.4607 -2.1278 0.9829
O 2.4827 0.0225 -1.5658
H 4.2428 -2.3683 2.2931
H -1.9154 1.1552 -2.9896
H 2.8056 -1.5673 0.1315
H -3.6972 1.7257 -0.6179
C -2.7272 1.3659 1.2571
C -2.8036 1.2078 -0.2651
S -0.2473 -2.4158 0.1957
H 0.3426 -3.8634 2.8730
C 1.1471 -2.6335 1.1966
C 0.8947 1.6866 -1.1333
H 1.8267 2.5330 -2.8879
C -0.3502 0.8753 -0.7522
N -0.9970 -1.0335 0.7085
C -1.7969 2.0799 -2.4214
H 0.9676 2.5885 -0.5293
H 2.6871 -3.6798 3.7560
H 0.7491 0.1388 0.9940
O 0.1999 -2.1603 -1.1341
H 0.8905 1.0654 -3.1869
C 0.9156 1.9970 -2.6246
H -2.9069 0.1560 -0.5277
O 2.7450 1.2286 0.2160
N 2.1474 0.9185 -0.8070
H -2.6944 2.6826 -2.5612
C -0.2872 0.2572 0.6632
N 2.3924 -3.2489 2.8999
H -0.4221 0.0354 -1.4479
S -1.0205 1.3359 1.9074
O -1.1746 -3.4552 0.5029
C -1.5713 1.7949 -0.9441
H -1.3966 -1.2025 1.6242
H -1.3529 2.7529 -0.4615

Rotational constants (GHz): 0.367, 0.179, 0.154

CC(=O)N[C@]12CCC[C@H](P(C)C)C[C@@H]1[C@@H](C=O)NCC2, C15H27N2O2P:

47
CC(=O)N[C@]12CCC[C@H](P(C)C)C[C@@H]1[C@@H](C=O)NCC2 C15H27N2O2P
H 1.2118 1.4110 -1.0533
H 0.4480 -1.1003 -1.1000
H 2.0940 -0.8148 2.4873
H -3.4846 2.4466 0.9739
H -1.9074 1.2691 0.0627
H 4.3410 0.2699 2.5487
H -0.5898 0.5798 2.3261
H 3.3049 1.3763 -1.8880
H -1.3516 -2.6793 -0.8255
H 4.0166 -0.1523 -1.3220
H -1.3377 1.1713 -2.0559
O -3.6025 -0.7416 1.7670
C -2.0344 -1.8521 -0.6195
H -2.8258 -2.2115 0.0352
H -4.9667 1.4758 0.9232
H -3.1163 -2.1607 -2.4476
H 1.7247 0.8832 2.6785
C -0.6303 -1.3478 1.3888
C -3.2336 0.2892 1.2284
C 1.4747 -0.0073 2.0920
C -0.1648 -0.2270 -0.8514
O 0.5967 1.5908 -3.6398
H -1.9413 -0.5280 -3.6597
C 1.8724 0.2246 0.6256
C 4.5580 0.2409 1.4825
C 0.0021 -0.3370 2.3443
H -1.4341 -1.8694 1.9058
C -1.2464 -0.7551 0.1079
H -3.3731 -0.5791 -1.7067
H -0.0835 -0.7176 3.3630
H 0.1026 -2.1025 1.0874
P 3.3778 1.3051 0.5582
N -1.5499 -0.8430 -2.7815
C -3.9941 1.5843 1.3993
C -2.6188 -1.3471 -1.9214
H 4.9525 1.3534 -1.2799
H 4.5231 -0.7949 1.1374
H 0.9614 -0.3786 -3.3977
H 0.2002 1.5666 0.3466
H 5.5670 0.6255 1.3359
H 2.1520 -0.7375 0.1800
C 0.7620 0.8355 -0.2414
H -4.1603 1.7481 2.4607
C 3.9602 0.9239 -1.1443
C 0.3563 0.5139 -3.1523
C -0.7742 0.2363 -2.1860
N -2.1388 0.3632 0.4278

Rotational constants (GHz): 0.421, 0.229, 0.175

CC(=O)N[C@]12CCC[C@@H](P(C)C)C[C@H]1[C@@H](C=O)NCC2, C15H27N2O2P:

47
CC(=O)N[C@]12CCC[C@@H](P(C)C)C[C@H]1[C@@H](C=O)NCC2 C15H27N2O2P
C -2.0657 -0.7875 -0.1712
H 2.6103 2.4569 -2.1994
H -0.7242 -1.5080 -1.7139
H -2.0672 1.2262 -2.0166
H 0.0291 -5.2802 0.5775
H -0.6129 -4.6500 2.1099
H -1.9581 0.7976 1.9519
C -1.2131 0.5581 -2.1789
O 3.1046 1.3946 2.1303
H -2.4616 -0.7805 2.5352
C 0.3009 -0.1169 0.5565
C -1.5657 -0.8217 -1.6180
C 0.1302 -4.5024 1.3288
C 0.0470 1.2630 -0.0721
H 1.1188 1.7772 -4.2255
H 1.2135 0.9421 3.5688
C 0.4095 2.5903 -4.0556
O 0.5995 -2.9434 -0.4120
H 0.8243 1.9482 0.2738
H -0.2997 -1.0390 3.7311
C 1.9640 3.2712 -1.8646
H -0.8879 1.7014 0.2827
C 0.0250 -3.1577 0.6440
C 2.5377 0.5811 1.4418
H 2.9952 0.2040 0.5085
H -1.0420 0.5032 4.1661
H -2.7454 -1.6229 0.0072
H 1.4574 -1.0697 2.0788
H 0.8097 -0.7422 -0.1768
H 0.9213 0.6566 -1.9378
H -1.1623 -2.5671 2.1524
C 0.0402 1.2201 -1.6036
N -0.7135 -2.2371 1.3163
N 0.5529 0.6974 2.8437
H -2.6600 0.1207 -0.0383
P 0.1975 2.9483 -2.2641
H -1.0940 0.4663 -3.2600
H 2.2731 4.1901 -2.3623
C -1.5951 -0.1957 2.2116
C -1.0045 -0.8398 0.9459
H -2.3696 -1.2258 -2.2365
H 0.7820 3.4888 -4.5474
H -0.5447 2.3341 -4.5120
C -0.5880 -0.0488 3.3443
H 2.0999 3.4172 -0.7942
C 1.2084 -0.0301 1.7855
H 1.1231 -4.5882 1.7679

Rotational constants (GHz): 0.420, 0.231, 0.189